## Electron affinities of radicals, computed (isolated molecules, 298.15 K, ±2 kJ/mol)

| radical | anion | electron affinity (kJ/mol) |
| --- | --- | --- |
| NC(=O)[CH]C(=O)NCCc1ccccc1 | NC(=O)[CH-]C(=O)NCCc1ccccc1 | 249 |
| NC(=O)CC(=O)NCC[O] | NC(=O)CC(=O)NCC[O-] | 272 |
| NC(=O)[CH]C(=O)NCCO | NC(=O)[CH-]C(=O)NCCO | 277 |
| NC(=O)[CH]C(=O)NCCl | NC(=O)[CH-]C(=O)NCCl | 283 |
| NC(=O)CC(=O)[N]CCc1ccccc1 | NC(=O)CC(=O)[N-]CCc1ccccc1 | 326 |
| [NH]C(=O)CC(=O)NCCc1ccccc1 | [NH-]C(=O)CC(=O)NCCc1ccccc1 | 345 |
| NC(=O)CC(=O)[N]CCO | NC(=O)CC(=O)[N-]CCO | 349 |
| [NH]C(=O)CC(=O)NCCO | [NH-]C(=O)CC(=O)NCCO | 361 |
| NC(=O)CC(=O)[N]CCl | NC(=O)CC(=O)[N-]CCl | 361 |
| [NH]C(=O)CC(=O)NCCl | [NH-]C(=O)CC(=O)NCCl | 362 |